## Electron affinities of radicals (calculated, isolated molecules, 298.15 K, ±0.02 eV)

radical: anion; electron affinity (eV)
C#CCNC(=O)[C](N)OC(C)=O: C#CCNC(=O)[C-](N)OC(C)=O; 1.447
C=CC(OC(=O)[CH]N(C)C)C1CO1: C=CC(OC(=O)[CH-]N(C)C)C1CO1; 1.448
[CH2]C(=O)NC1CC(C)CO1: [CH2-]C(=O)NC1CC(C)CO1; 1.707
C=CC[C]1C(=O)NC1c1ccco1: C=CC[C-]1C(=O)NC1c1ccco1; 1.901
C#CCNC(=O)C(N)OC([CH2])=O: C#CCNC(=O)C(N)OC([CH2-])=O; 2.424
[CH2]C(=O)CNC(=O)c1cccc(O)c1: [CH2-]C(=O)CNC(=O)c1cccc(O)c1; 2.485
CC(=O)CNC(=O)c1cccc([O])c1: CC(=O)CNC(=O)c1cccc([O-])c1; 2.697
CC(=O)[N]C1CC(C)CO1: CC(=O)[N-]C1CC(C)CO1; 2.822
C=CCC1C(=O)[N]C1c1ccco1: C=CCC1C(=O)[N-]C1c1ccco1; 3.145
C#CC[N]C(=O)C(N)OC(C)=O: C#CC[N-]C(=O)C(N)OC(C)=O; 3.302
[C]#CCNC(=O)C(N)OC(C)=O: [C-]#CCNC(=O)C(N)OC(C)=O; 3.343
O=C([N]c1cc2ncccc2cn1)c1cccs1: O=C([N-]c1cc2ncccc2cn1)c1cccs1; 3.349
CC(=O)C[N]C(=O)c1cccc(O)c1: CC(=O)C[N-]C(=O)c1cccc(O)c1; 3.401